# Bond dissociation enthalpies of CC(C)C(O)C(O)C=O, computed (gas phase, 298.15 K, ±0.5 kcal/mol)

bond,radicals formed,bond dissociation enthalpy (kcal/mol)
C-C,[CH3] + C[CH]C(O)C(O)C=O,88.8
C-C,C[CH]C + O=CC(O)[CH]O,84.5
C-O,CC(C)[CH]C(O)C=O + [OH],97.3
C-C,CC(C)[CH]O + O=C[CH]O,69.1
C-O,CC(C)C(O)[CH]C=O + [OH],89.4
C-C,CC(C)C(O)[CH]O + [CH]=O,81.5
C-H,[CH2]C(C)C(O)C(O)C=O + [H],101.3
C-H,C[C](C)C(O)C(O)C=O + [H],97.1
C-H,CC(C)[C](O)C(O)C=O + [H],94.5
O-H,CC(C)C([O])C(O)C=O + [H],107.4
C-H,CC(C)C(O)[C](O)C=O + [H],79.8
O-H,CC(C)C(O)C([O])C=O + [H],108.5
C-H,CC(C)C(O)C(O)[C]=O + [H],92.1